Enthalpies of isomers, calculated (gas phase, 298.15 K)

C15H31N3O (±0.8 kcal/mol)

| isomer | ΔH relative to the lowest isomer listed (kcal/mol) |
| --- | --- |
| C[C@@H]1CCCNC[C@]1(CN(C)C1CCCCC1)NO | 0.0 |
| CCO/N=C/[C@@H]1CCC[C@](C)(NNC(C)(C)C)[C@H]1C | 2.5 |

C3H7O6PS (±0.2 kcal/mol)

| isomer | ΔH relative to the lowest isomer listed (kcal/mol) |
| --- | --- |
| CS(=O)(=O)/C=C\OP(=O)(O)O | 0.0 |
| CS(=O)(=O)/C=C/OP(=O)(O)O | 3.7 |

C11H10BrN (±0.6 kcal/mol)

| isomer | ΔH relative to the lowest isomer listed (kcal/mol) |
| --- | --- |
| CCc1ccc2ccc(Br)nc2c1 | 0.0 |
| NCc1ccc2cccc(Br)c2c1 | 2.8 |
| Cc1ccc(-c2ccc(Br)[nH]2)cc1 | 9.0 |
| Brc1cccc2cc(C3CC3)[nH]c12 | 21.1 |
| Brc1cc2cccc(C3CC3)c2[nH]1 | 24.8 |

C7H13ClO2S (±0.2 kcal/mol)

| isomer | ΔH relative to the lowest isomer listed (kcal/mol) |
| --- | --- |
| CC(=O)C[C@@H](Cl)CC[S@](C)=O | 0.0 |
| CC(=O)C[C@@H](Cl)CC[S@@](C)=O | 1.0 |